## Bond dissociation enthalpies, calculated (isolated molecules, 298.15 K, ±0.02 eV)

### C=Cc1c(C(C)=O)cccc1N(C)C

bond: radicals formed, bond dissociation enthalpy (eV)
C-H: C=Cc1c(C(C)=O)[c]ccc1N(C)C + [H], 4.939
C-H: C=Cc1c(C(C)=O)c[c]cc1N(C)C + [H], 4.873
C-H: C=Cc1c(N(C)C)[c]ccc1C(C)=O + [H], 4.863
C-H: [CH]=Cc1c(C(C)=O)cccc1N(C)C + [H], 4.832
C-C: [CH]=C + CC(=O)c1[c]c(N(C)C)ccc1, 4.683
C-H: C=[C]c1c(C(C)=O)cccc1N(C)C + [H], 4.346
C-H: [CH2]C(=O)c1cccc(N(C)C)c1C=C + [H], 4.135
C-C: C=Cc1[c]cccc1N(C)C + C[C]=O, 4.027
C-H: [CH2]N(C)c1cccc(C(C)=O)c1C=C + [H], 4.015
C-N: C=Cc1[c]cccc1C(C)=O + C[N]C, 4.000
C-C: C=Cc1c([C]=O)cccc1N(C)C + [CH3], 3.544
C-N: C=Cc1c([N]C)cccc1C(C)=O + [CH3], 2.981

### C=Cc1c(CN)cccc1OC(C)=O

C-H: C=Cc1c(OC(C)=O)[c]ccc1CN + [H], 4.971
C-C: [CH]=C + CC(=O)Oc1[c]c(CN)ccc1, 4.960
C-H: C=Cc1c(CN)c[c]cc1OC(C)=O + [H], 4.899
C-H: C=Cc1c(CN)[c]ccc1OC(C)=O + [H], 4.894
C-H: [CH]=Cc1c(CN)cccc1OC(C)=O + [H], 4.826
N-H: C=Cc1c(C[NH])cccc1OC(C)=O + [H], 4.340
C-H: C=[C]c1c(CN)cccc1OC(C)=O + [H], 4.310
C-H: [CH2]C(=O)Oc1cccc(CN)c1C=C + [H], 4.279
C-O: C=Cc1[c]cccc1CN + CC([O])=O, 4.270
C-C: C=Cc1[c]cccc1OC(C)=O + [CH2]N, 4.057
C-C: C=Cc1c(CN)cccc1O[C]=O + [CH3], 4.047
C-H: C=Cc1c([CH]N)cccc1OC(C)=O + [H], 3.481
C-O: C=Cc1c([O])cccc1CN + C[C]=O, 3.226
C-N: [CH2]c1cccc(OC(C)=O)c1C=C + [NH2], 3.182

### C=Cc1c(F)cccc1C(N)=O

C-F: C=Cc1[c]cccc1C(N)=O + [F], 5.394
C-H: C=Cc1c(F)[c]ccc1C(N)=O + [H], 4.995
C-H: C=Cc1c(F)c[c]cc1C(N)=O + [H], 4.918
C-C: [CH]=C + NC(=O)c1[c]c(F)ccc1, 4.905
C-H: C=Cc1c(C(N)=O)[c]ccc1F + [H], 4.900
C-H: [CH]=Cc1c(F)cccc1C(N)=O + [H], 4.834
N-H: C=Cc1c(F)cccc1C([NH])=O + [H], 4.819
C-H: C=[C]c1c(F)cccc1C(N)=O + [H], 4.373
C-N: C=Cc1c(F)cccc1[C]=O + [NH2], 4.196
C-C: C=Cc1[c]cccc1F + N[C]=O, 4.191

### C=Cc1c(OC)cccc1C(C)=O

C-H: C=Cc1c(C(C)=O)[c]ccc1OC + [H], 4.962
C-H: C=Cc1c(OC)c[c]cc1C(C)=O + [H], 4.887
C-H: C=Cc1c(OC)[c]ccc1C(C)=O + [H], 4.880
C-H: [CH]=Cc1c(OC)cccc1C(C)=O + [H], 4.825
C-C: [CH]=C + COc1[c]c(C(C)=O)ccc1, 4.777
C-H: C=[C]c1c(OC)cccc1C(C)=O + [H], 4.362
C-O: C=Cc1[c]cccc1C(C)=O + C[O], 4.340
C-H: [CH2]Oc1cccc(C(C)=O)c1C=C + [H], 4.244
C-H: [CH2]C(=O)c1cccc(OC)c1C=C + [H], 4.135
C-C: C=Cc1[c]cccc1OC + C[C]=O, 4.029
C-C: C=Cc1c([C]=O)cccc1OC + [CH3], 3.558
C-O: C=Cc1c([O])cccc1C(C)=O + [CH3], 2.743